Effects of one substituent (computed, isolated molecules, 298.15 K, from a machine-learned potential, ±0.6 kcal/mol):

**Bond dissociation enthalpy**

substituent: molecule, product, bond dissociation enthalpy (kcal/mol)
mercapto: O=C(NCS)NCc1ccccc1, O=C([N]CS)NCc1ccccc1 + [H], 101.2
ethyl: CCCNC(=O)NCc1ccccc1, CCC[N]C(=O)NCc1ccccc1 + [H], 101.6
vinyl: C=CCNC(=O)NCc1ccccc1, C=CC[N]C(=O)NCc1ccccc1 + [H], 102.3
cyano: N#CCNC(=O)NCc1ccccc1, N#CC[N]C(=O)NCc1ccccc1 + [H], 102.4
trifluoromethyl: O=C(NCc1ccccc1)NCC(F)(F)F, O=C([N]CC(F)(F)F)NCc1ccccc1 + [H], 102.7
aminomethyl: NCCNC(=O)NCc1ccccc1, NCC[N]C(=O)NCc1ccccc1 + [H], 103.1
methoxycarbonyl: COC(=O)CNC(=O)NCc1ccccc1, COC(=O)C[N]C(=O)NCc1ccccc1 + [H], 103.3
dimethylamino: CN(C)CNC(=O)NCc1ccccc1, CN(C)C[N]C(=O)NCc1ccccc1 + [H], 103.6
bromo: O=C(NCBr)NCc1ccccc1, O=C([N]CBr)NCc1ccccc1 + [H], 103.8
acetyl: CC(=O)CNC(=O)NCc1ccccc1, CC(=O)C[N]C(=O)NCc1ccccc1 + [H], 104.1
methylsulfonyl: CS(=O)(=O)CNC(=O)NCc1ccccc1, CS(=O)(=O)C[N]C(=O)NCc1ccccc1 + [H], 105.2
acetoxy: CC(=O)OCNC(=O)NCc1ccccc1, CC(=O)OC[N]C(=O)NCc1ccccc1 + [H], 106.5

**Loss of carbon dioxide**

substituent: molecule, product, reaction enthalpy (kcal/mol)
chloro: CN(C)NC(Cl)C(=O)O, CN(C)NCCl + O=C=O, -8.6
difluoromethyl: CN(C)NC(C(=O)O)C(F)F, CN(C)NCC(F)F + O=C=O, -7.6
methylthio: CSC(NN(C)C)C(=O)O, CSCNN(C)C + O=C=O, -6.9
tert-butyl: CN(C)NC(C(=O)O)C(C)(C)C, CN(C)NCC(C)(C)C + O=C=O, -6.0
H: CN(C)NCC(=O)O, CNN(C)C + O=C=O, -3.0
dihydroxyboryl: CN(C)NC(B(O)O)C(=O)O, CN(C)NCB(O)O + O=C=O, -1.5